# Geometry and vibrations of C#Cc1c[nH]c(Cc2ccccc2)n1, C12H10N2 (computed, gas phase, Å, at the energy minimum)

24
C#Cc1c[nH]c(Cc2ccccc2)n1 C12H10N2
H 2.19 0.67 0.44
N 0.22 2.51 0.55
C 0.45 -2.13 1.04
C 1.26 0.25 0.82
C 0.50 -3.66 -0.82
H -1.35 -0.17 -0.08
H 0.30 -4.63 -1.23
C -1.03 2.96 0.17
C 0.15 1.20 0.48
C 0.18 -3.38 0.51
H -0.26 -4.15 1.13
C -1.36 4.34 0.13
C 1.02 -1.13 0.26
C 1.07 -2.67 -1.61
H 0.21 -1.92 2.08
H -2.87 1.86 -0.46
H 1.32 -2.87 -2.64
C 1.33 -1.41 -1.07
H 1.78 -0.64 -1.69
H 1.35 0.20 1.91
C -1.65 5.52 0.09
N -1.08 0.79 0.07
C -1.85 1.90 -0.13
H -1.89 6.55 0.06

Frequencies (harmonic, cm-1): 12, 27, 60, 128, 132, 228, 247, 300, 331, 411, 451, 480, 529, 564, 567, 602, 626, 628, 667, 670, 701, 713, 721, 769, 792, 838, 864, 934, 940, 991, 997, 1009, 1011, 1020, 1050, 1100, 1114, 1173, 1192, 1200, 1230, 1240, 1286, 1323, 1336, 1363, 1372, 1464, 1487, 1491, 1534, 1562, 1585, 1632, 1654, 2178, 3053, 3105, 3171, 3174, 3188, 3198, 3209, 3288, 3466, 3652
Zero-point energy: 118.7 kcal/mol
Entropy at 298.15 K (vibrations below 60 cm^-1 counted as 60): 450.5 J/(mol K)
Rotational constants (GHz): 2.439, 0.311, 0.307